## Calculated acidities (isolated molecules, 298.15 K, from a machine-learned potential, ±2 kJ/mol)

### Oc1cccc(NCBr)c1

ion formed,atom,deprotonation enthalpy (kJ/mol)
[O-]c1cccc(NCBr)c1,O,1435.7

### Oc1cccc(NCC(F)(F)F)c1

ion formed,atom,deprotonation enthalpy (kJ/mol)
[O-]c1cccc(NCC(F)(F)F)c1,O,1442.3
Oc1cccc([N-]CC(F)(F)F)c1,N,1468.1

### Oc1cccc(NCC2CC2)c1

ion formed,atom,deprotonation enthalpy (kJ/mol)
[O-]c1cccc(NCC2CC2)c1,O,1467.7
Oc1cccc([N-]CC2CC2)c1,N,1508.2

### Oc1cccc(NCCl)c1

ion formed,atom,deprotonation enthalpy (kJ/mol)
[O-]c1cccc(NCCl)c1,O,1443.5

### SCNc1cccc(C2CC2)c1

ion formed,atom,deprotonation enthalpy (kJ/mol)
[S-]CNc1cccc(C2CC2)c1,S,1438.0
SC[N-]c1cccc(C2CC2)c1,N,1491.7

### SCNc1cccc(Cc2ccccc2)c1

ion formed,atom,deprotonation enthalpy (kJ/mol)
[S-]CNc1cccc(Cc2ccccc2)c1,S,1442.3
SC[N-]c1cccc(Cc2ccccc2)c1,N,1487.8